Molecules relaxed and distorted: calculated positions (Å); atoms in the order of the SMILES, hydrogens last

# C=C(C)N[C@@H](B(O)O)C(=O)O

22.6 kcal/mol higher:
C1: at (1.471, 1.784, -0.275)
C2: at (0.218, 1.407, -0.782)
C3: at (-0.547, 2.334, -1.728)
N4: at (-0.446, 0.271, -0.456)
C5: at (-0.001, -0.573, 0.685)
B6: at (-1.252, -1.390, 1.387)
O7: at (-2.514, -1.042, 0.978)
O8: at (-1.047, -2.517, 2.123)
C9: at (1.148, -1.488, 0.290)
O10: at (1.646, -2.285, 1.072)
O11: at (1.511, -1.512, -0.936)
H12: at (1.905, 2.633, -0.580)
H13: at (1.961, 1.076, 0.402)
H14: at (-1.458, 2.586, -1.376)
H15: at (-0.663, 1.840, -2.641)
H16: at (0.049, 3.142, -1.962)
H17: at (-1.460, 0.239, -0.588)
H18: at (0.445, -0.024, 1.445)
H19: at (-3.161, -1.567, 1.385)
H20: at (-0.077, -2.642, 2.189)
H21: at (2.188, -2.212, -0.923)

Relaxed:
C1: at (1.441, 1.734, -0.248)
C2: at (0.232, 1.420, -0.735)
C3: at (-0.506, 2.304, -1.693)
N4: at (-0.444, 0.243, -0.442)
C5: at (-0.017, -0.591, 0.640)
B6: at (-1.214, -1.433, 1.282)
O7: at (-2.477, -1.028, 0.985)
O8: at (-0.995, -2.479, 2.106)
C9: at (1.115, -1.535, 0.322)
O10: at (1.624, -2.241, 1.170)
O11: at (1.490, -1.565, -0.955)
H12: at (1.914, 2.654, -0.553)
H13: at (1.989, 1.091, 0.424)
H14: at (-1.476, 2.591, -1.286)
H15: at (-0.682, 1.779, -2.633)
H16: at (0.063, 3.206, -1.899)
H17: at (-1.443, 0.289, -0.555)
H18: at (0.368, 0.010, 1.480)
H19: at (-3.141, -1.569, 1.420)
H20: at (-0.049, -2.670, 2.179)
H21: at (2.204, -2.213, -1.009)

# CS(=O)(=O)[C@@](N)(O)Cc1ccc(C#N)cc1

36.3 kcal/mol higher:
C1: at (-1.041, 2.046, -0.171)
S2: at (-0.105, 1.856, 1.429)
O3: at (-0.782, 2.649, 2.461)
O4: at (1.256, 2.021, 1.226)
C5: at (-0.381, 0.136, 2.007)
N6: at (-0.304, 0.139, 3.352)
O7: at (-1.725, -0.096, 1.543)
C8: at (0.591, -0.785, 1.342)
C9: at (0.578, -0.889, -0.171)
C10: at (-0.484, -1.640, -0.804)
C11: at (-0.533, -1.736, -2.209)
C12: at (0.466, -1.140, -2.900)
C13: at (0.409, -1.160, -4.332)
N14: at (0.430, -1.094, -5.479)
C15: at (1.546, -0.367, -2.373)
C16: at (1.573, -0.329, -0.892)
H17: at (-2.064, 1.783, 0.041)
H18: at (-0.493, 1.456, -0.851)
H19: at (-0.810, 3.060, -0.361)
H20: at (0.631, -0.064, 3.727)
H21: at (-0.679, 0.960, 3.840)
H22: at (-2.207, -0.598, 2.401)
H23: at (0.384, -1.812, 1.795)
H24: at (1.605, -0.536, 1.702)
H25: at (-1.295, -2.139, -0.218)
H26: at (-1.320, -2.263, -2.629)
H27: at (2.305, 0.145, -2.943)
H28: at (2.295, 0.228, -0.423)

Relaxed:
C1: at (-0.979, 2.052, -0.115)
S2: at (-0.141, 1.862, 1.426)
O3: at (-0.832, 2.672, 2.395)
O4: at (1.272, 2.044, 1.229)
C5: at (-0.405, 0.111, 1.972)
N6: at (-0.298, 0.088, 3.397)
O7: at (-1.720, -0.201, 1.589)
C8: at (0.617, -0.841, 1.351)
C9: at (0.571, -0.934, -0.149)
C10: at (-0.463, -1.616, -0.793)
C11: at (-0.520, -1.672, -2.177)
C12: at (0.472, -1.049, -2.936)
C13: at (0.415, -1.099, -4.369)
N14: at (0.366, -1.137, -5.525)
C15: at (1.520, -0.378, -2.304)
C16: at (1.564, -0.325, -0.919)
H17: at (-2.030, 1.832, 0.034)
H18: at (-0.532, 1.396, -0.858)
H19: at (-0.830, 3.096, -0.383)
H20: at (0.659, -0.032, 3.699)
H21: at (-0.657, 0.953, 3.791)
H22: at (-2.154, -0.510, 2.391)
H23: at (0.406, -1.816, 1.795)
H24: at (1.611, -0.527, 1.666)
H25: at (-1.235, -2.091, -0.206)
H26: at (-1.324, -2.195, -2.674)
H27: at (2.287, 0.098, -2.897)
H28: at (2.359, 0.217, -0.426)

# OOC/C=C/OC(F)(F)F

Relaxed:
O1: at (-1.212, -0.296, 2.578)
O2: at (-0.031, -1.126, 2.674)
C3: at (0.919, -0.583, 1.763)
C4: at (0.561, -0.844, 0.339)
C5: at (0.188, 0.143, -0.462)
O6: at (-0.159, -0.121, -1.775)
C7: at (-0.445, 0.959, -2.530)
F8: at (0.585, 1.801, -2.611)
F9: at (-1.476, 1.652, -2.045)
F10: at (-0.747, 0.540, -3.740)
H11: at (-1.770, -0.835, 2.004)
H12: at (1.842, -1.093, 2.037)
H13: at (1.031, 0.484, 1.955)
H14: at (0.588, -1.860, -0.032)
H15: at (0.127, 1.178, -0.155)

6.3 kcal/mol higher:
O1: at (-1.212, -0.296, 2.578)
O2: at (-0.126, -1.180, 2.765)
C3: at (0.919, -0.583, 1.763)
C4: at (0.561, -0.844, 0.339)
C5: at (0.188, 0.143, -0.462)
O6: at (-0.159, -0.121, -1.775)
C7: at (-0.445, 0.959, -2.530)
F8: at (0.585, 1.801, -2.611)
F9: at (-1.476, 1.652, -2.045)
F10: at (-0.747, 0.540, -3.740)
H11: at (-1.770, -0.835, 2.004)
H12: at (1.842, -1.093, 2.037)
H13: at (1.031, 0.484, 1.955)
H14: at (0.588, -1.860, -0.032)
H15: at (0.127, 1.178, -0.155)

# O/C(=C\c1cccs1)COC(F)(F)F

Relaxed:
O1: at (-0.396, -2.105, 0.487)
C2: at (0.119, -0.855, 0.624)
C3: at (-0.110, 0.201, -0.168)
C4: at (-0.967, 0.244, -1.340)
C5: at (-0.876, 1.132, -2.383)
C6: at (-1.854, 0.923, -3.389)
C7: at (-2.687, -0.120, -3.108)
S8: at (-2.300, -0.832, -1.598)
C9: at (1.003, -0.842, 1.827)
O10: at (1.511, 0.479, 2.019)
C11: at (2.345, 0.614, 3.056)
F12: at (2.719, 1.877, 3.125)
F13: at (1.777, 0.277, 4.219)
F14: at (3.441, -0.144, 2.935)
H15: at (-0.830, -2.194, -0.370)
H16: at (0.423, 1.110, 0.071)
H17: at (-0.121, 1.903, -2.421)
H18: at (-1.938, 1.521, -4.283)
H19: at (-3.514, -0.496, -3.685)
H20: at (0.429, -1.152, 2.701)
H21: at (1.826, -1.542, 1.682)

124.2 kcal/mol higher:
O1: at (-0.382, -2.084, 0.548)
C2: at (0.261, -0.942, 0.598)
C3: at (-0.127, 0.165, -0.035)
C4: at (-0.857, 0.319, -1.273)
C5: at (-0.953, 1.401, -2.337)
C6: at (-1.795, 1.025, -3.474)
C7: at (-2.551, -0.163, -3.106)
S8: at (-2.298, -0.818, -1.647)
C9: at (0.885, -0.937, 1.727)
O10: at (1.497, 0.500, 2.025)
C11: at (2.267, 0.561, 3.217)
F12: at (2.773, 1.890, 3.307)
F13: at (1.835, 0.044, 4.258)
F14: at (3.486, -0.146, 2.956)
H15: at (-0.745, -2.041, -0.303)
H16: at (0.418, 1.344, 0.316)
H17: at (-0.222, 2.116, -2.542)
H18: at (-1.970, 1.583, -4.519)
H19: at (-3.520, -0.556, -3.673)
H20: at (0.451, -1.213, 2.648)
H21: at (1.928, -1.571, 1.689)